# Conformers (calculated, gas phase, atoms numbered as in the SMILES, hydrogens last, ±0.4 kJ/mol)

## NS(=O)(=O)[C@@H]1C[C@@H]2Sc3nccnc3[C@H]2C[C@H]1C(F)(F)F

conformer: shape, energy above the lowest (kJ/mol)
- 1: H22-N1-S2-O3 -118°; N1-S2-C5-C6 -155°; C16-C17-C18-F19 75°; S2 on C5 equatorial; S8 on C7 equatorial; C14 on C15 equatorial; C18 on C17 equatorial, 0.00
- 2: H22-N1-S2-O3 -143°; N1-S2-C5-C6 83°; C16-C17-C18-F19 -161°; S2 on C5 equatorial; S8 on C7 equatorial; C14 on C15 equatorial; C18 on C17 equatorial, 4.80
- 3: H22-N1-S2-O3 -136°; N1-S2-C5-C6 -45°; C16-C17-C18-F19 -41°; S2 on C5 equatorial; S8 on C7 equatorial; C14 on C15 equatorial; C18 on C17 equatorial, 9.20

## NS(=O)(=O)[C@@H]1CC[C@H](B(O)O)C1

- 1: H13-N1-S2-O3 -176°; N1-S2-C5-C6 54°; C7-C8-B9-O10 -133°; C8-B9-O10-H21 -1°; C8-B9-O11-H22 179°, 0.00
- 2: H13-N1-S2-O3 -177°; N1-S2-C5-C6 175°; C7-C8-B9-O10 -92°; C8-B9-O10-H21 176°; C8-B9-O11-H22 -177°, 5.35
- 3: H13-N1-S2-O3 -179°; N1-S2-C5-C6 -65°; C7-C8-B9-O10 145°; C8-B9-O10-H21 177°; C8-B9-O11-H22 -176°, 7.76
- 4: H13-N1-S2-O3 47°; N1-S2-C5-C6 -64°; C7-C8-B9-O10 -30°; C8-B9-O10-H21 -177°; C8-B9-O11-H22 177°, 7.82
- 5: H13-N1-S2-O3 -177°; N1-S2-C5-C6 -68°; C7-C8-B9-O10 -133°; C8-B9-O10-H21 2°; C8-B9-O11-H22 -2°, 7.91

## NS(=O)(=O)[C@@H]1CC[C@@H](B(O)O)CN1

- 1: H14-N1-S2-O3 24°; N1-S2-C5-C6 -169°; C7-C8-B9-O10 22°; C8-B9-O10-H22 178°; C8-B9-O11-H23 3°; S2 on C5 equatorial; B9 on C8 equatorial, 0.00
- 2: H14-N1-S2-O3 170°; N1-S2-C5-C6 61°; C7-C8-B9-O10 -32°; C8-B9-O10-H22 -178°; C8-B9-O11-H23 178°; S2 on C5 equatorial; B9 on C8 equatorial, 2.04
- 3: H14-N1-S2-O3 -168°; N1-S2-C5-C6 -176°; C7-C8-B9-O10 128°; C8-B9-O10-H22 180°; C8-B9-O11-H23 -180°; S2 on C5 equatorial; B9 on C8 equatorial, 4.74
- 4: H14-N1-S2-O3 -129°; N1-S2-C5-C6 172°; C7-C8-B9-O10 -174°; C8-B9-O10-H22 2°; C8-B9-O11-H23 -1°; S2 on C5 equatorial; B9 on C8 equatorial, 12.51
- 5: H14-N1-S2-O3 25°; N1-S2-C5-C6 -177°; C7-C8-B9-O10 -114°; C8-B9-O10-H22 -180°; C8-B9-O11-H23 179°, 24.65

## NS(=O)(=O)[C@@H]1CC[C@H](B(O)O)CN1

- 1: H14-N1-S2-O3 -100°; N1-S2-C5-C6 -170°; C7-C8-B9-O10 48°; C8-B9-O10-H22 180°; C8-B9-O11-H23 -180°; S2 on C5 equatorial; B9 on C8 axial, 0.00
- 2: H14-N1-S2-O3 155°; N1-S2-C5-C6 -170°; C7-C8-B9-O10 120°; C8-B9-O10-H22 0°; C8-B9-O11-H23 1°; S2 on C5 axial; B9 on C8 equatorial, 7.62
- 3: H14-N1-S2-O3 157°; N1-S2-C5-C6 -171°; C7-C8-B9-O10 28°; C8-B9-O10-H22 178°; C8-B9-O11-H23 -179°; S2 on C5 axial; B9 on C8 equatorial, 9.33
- 4: H14-N1-S2-O3 -133°; N1-S2-C5-C6 -51°; C7-C8-B9-O10 -138°; C8-B9-O10-H22 -179°; C8-B9-O11-H23 179°; S2 on C5 equatorial; B9 on C8 axial, 10.54